Calculated positions (Å) and forces (eV/Å, ±0.009), a distorted molecule. Atoms in the order of the SMILES, hydrogens last

C=CO[C@@H](/C=C/B(O)O)c1ccccc1

Energy above the relaxed shape: 1.39 eV

{"atoms": ["C", "C", "O", "C", "C", "C", "B", "O", "O", "C", "C", "C", "C", "C", "C", "H", "H", "H", "H", "H", "H", "H", "H", "H", "H", "H", "H", "H"],
 "positions": [[-2.69, 1.85, 2.01], [-1.65, 1.75, 1.18], [-0.7, 0.79, 1.33], [0.32, 0.81, 0.34], [1.4, -0.15, 0.74], [1.39, -0.93, 1.83], [2.56, -1.89, 2.14], [2.6, -2.69, 3.25], [3.63, -1.95, 1.29], [-0.23, 0.45, -1.03], [-1.17, -0.56, -1.16], [-1.66, -0.91, -2.41], [-1.2, -0.24, -3.55], [-0.25, 0.77, -3.42], [0.08, 0.96, -2.18], [-2.81, 1.17, 2.84], [-3.41, 2.63, 1.86], [-1.52, 2.42, 0.34], [0.75, 1.82, 0.29], [2.23, -0.19, 0.05], [0.53, -0.85, 2.49], [1.82, -2.6, 3.81], [4.29, -2.57, 1.6], [-1.52, -1.07, -0.27], [-2.39, -1.69, -2.51], [-1.58, -0.51, -4.52], [0.1, 1.29, -4.3], [0.95, 1.92, -2.06]],
 "forces": [[0.02, -0.02, -0.01], [-0.05, 0.03, 0.0], [0.05, -0.06, -0.12], [0.12, 0.24, -0.17], [-0.02, -0.03, -0.03], [0.0, 0.02, 0.01], [0.0, 0.0, -0.01], [0.0, 0.0, 0.0], [0.01, -0.01, 0.01], [-2.36, -3.04, 3.05], [-0.45, -0.59, 0.67], [-0.04, -0.04, -0.01], [-0.48, -0.41, -0.79], [-2.43, -2.15, -3.72], [7.84, 8.56, 1.15], [0.0, 0.01, -0.01], [0.0, 0.0, 0.0], [0.0, 0.01, 0.0], [0.0, 0.0, -0.06], [0.01, 0.0, -0.02], [0.0, 0.0, 0.0], [0.0, 0.0, 0.0], [0.0, 0.0, -0.01], [-0.09, -0.1, -0.02], [0.02, 0.01, -0.01], [-0.08, -0.1, -0.01], [0.17, 0.13, 0.35], [-2.24, -2.48, -0.27]]}